# Bond lengths and angles (computed, gas phase, atoms numbered as in the SMILES, hydrogens last)

## C[C@H]1C(=O)N[C@@H]1c1ccc(Cl)cc1

| bond | length (Å) |
| --- | --- |
| C1-C2 | 1.512 |
| C2-C3 | 1.536 |
| C3=O4 | 1.201 |
| C3-N5 | 1.372 |
| N5-C6 | 1.465 |
| C6-C7 | 1.499 |
| C7:C8 | 1.393 |
| C8:C9 | 1.390 |
| C9:C10 | 1.387 |
| C10-Cl11 | 1.731 |
| C10:C12 | 1.389 |
| C12:C13 | 1.388 |
| C6-C2 | 1.563 |
| C13:C7 | 1.394 |
| C1-H14 | 1.089 |
| C1-H15 | 1.090 |
| C1-H16 | 1.088 |
| C2-H17 | 1.090 |
| N5-H18 | 1.007 |
| C6-H19 | 1.092 |
| C8-H20 | 1.083 |
| C9-H21 | 1.080 |
| C12-H22 | 1.080 |
| C13-H23 | 1.082 |

| angle | value (degrees) |
| --- | --- |
| C1-C2-C3 | 115.9 |
| C1-C2-C6 | 117.7 |
| C3-C2-C6 | 85.4 |
| C2-C3-O4 | 135.7 |
| C2-C3-N5 | 91.5 |
| O4-C3-N5 | 132.7 |
| C3-N5-C6 | 95.5 |
| N5-C6-C7 | 116.3 |
| N5-C6-C2 | 87.1 |
| C7-C6-C2 | 117.5 |
| C6-C7-C8 | 119.9 |
| C6-C7-C13 | 121.2 |
| C8-C7-C13 | 118.9 |
| C7-C8-C9 | 121.0 |

## C[C@H]1CNC1=O

| bond | length (Å) |
| --- | --- |
| C1-C2 | 1.513 |
| C2-C3 | 1.551 |
| C3-N4 | 1.464 |
| N4-C5 | 1.368 |
| C5=O6 | 1.202 |
| C5-C2 | 1.540 |
| C1-H7 | 1.088 |
| C1-H8 | 1.089 |
| C1-H9 | 1.090 |
| C2-H10 | 1.089 |
| C3-H11 | 1.088 |
| C3-H12 | 1.090 |
| N4-H13 | 1.005 |

| angle | value (degrees) |
| --- | --- |
| C1-C2-C3 | 117.5 |
| C1-C2-C5 | 115.3 |
| C3-C2-C5 | 85.5 |
| C2-C3-N4 | 87.4 |
| C3-N4-C5 | 95.6 |
| N4-C5-O6 | 132.9 |
| N4-C5-C2 | 91.4 |
| O6-C5-C2 | 135.7 |

## C[C@H]1C(=O)N[C@H]1C

| bond | length (Å) |
| --- | --- |
| C1-C2 | 1.513 |
| C2-C3 | 1.537 |
| C3=O4 | 1.203 |
| C3-N5 | 1.368 |
| N5-C6 | 1.468 |
| C6-C7 | 1.511 |
| C6-C2 | 1.561 |
| C1-H8 | 1.089 |
| C1-H9 | 1.089 |
| C1-H10 | 1.088 |
| C2-H11 | 1.089 |
| N5-H12 | 1.006 |
| C6-H13 | 1.091 |
| C7-H14 | 1.090 |
| C7-H15 | 1.090 |
| C7-H16 | 1.088 |

| angle | value (degrees) |
| --- | --- |
| C1-C2-C3 | 115.7 |
| C1-C2-C6 | 119.5 |
| C3-C2-C6 | 85.7 |
| C2-C3-O4 | 135.6 |
| C2-C3-N5 | 91.6 |
| O4-C3-N5 | 132.8 |
| C3-N5-C6 | 95.9 |
| N5-C6-C7 | 115.0 |
| N5-C6-C2 | 86.9 |
| C7-C6-C2 | 118.4 |

## C[C@H]1NC(=O)[C@@H]1C

| bond | length (Å) |
| --- | --- |
| C1-C2 | 1.510 |
| C2-N3 | 1.469 |
| N3-C4 | 1.368 |
| C4=O5 | 1.203 |
| C4-C6 | 1.537 |
| C6-C7 | 1.513 |
| C6-C2 | 1.553 |
| C1-H8 | 1.090 |
| C1-H9 | 1.089 |
| C1-H10 | 1.090 |
| C2-H11 | 1.092 |
| N3-H12 | 1.006 |
| C6-H13 | 1.090 |
| C7-H14 | 1.090 |
| C7-H15 | 1.089 |
| C7-H16 | 1.088 |

| angle | value (degrees) |
| --- | --- |
| C1-C2-N3 | 115.1 |
| C1-C2-C6 | 117.5 |
| N3-C2-C6 | 87.2 |
| C2-N3-C4 | 95.6 |
| N3-C4-O5 | 132.9 |
| N3-C4-C6 | 91.5 |
| O5-C4-C6 | 135.6 |
| C4-C6-C7 | 115.0 |
| C4-C6-C2 | 85.7 |
| C7-C6-C2 | 117.9 |

## C[C@H]1NC(=O)[C@H]1C#N

| bond | length (Å) |
| --- | --- |
| C1-C2 | 1.509 |
| C2-N3 | 1.467 |
| N3-C4 | 1.362 |
| C4=O5 | 1.196 |
| C4-C6 | 1.558 |
| C6-C7 | 1.450 |
| C7#N8 | 1.156 |
| C6-C2 | 1.562 |
| C1-H9 | 1.089 |
| C1-H10 | 1.089 |
| C1-H11 | 1.089 |
| C2-H12 | 1.090 |
| N3-H13 | 1.006 |
| C6-H14 | 1.087 |

| angle | value (degrees) |
| --- | --- |
| C1-C2-N3 | 115.3 |
| C1-C2-C6 | 117.4 |
| N3-C2-C6 | 86.8 |
| C2-N3-C4 | 96.9 |
| N3-C4-O5 | 134.2 |
| N3-C4-C6 | 90.7 |
| O5-C4-C6 | 135.1 |
| C4-C6-C7 | 116.3 |
| C4-C6-C2 | 85.5 |
| C7-C6-C2 | 116.7 |
| C6-C7-N8 | 178.5 |

## C[C@H]1NC(=O)[C@H]1CF

| bond | length (Å) |
| --- | --- |
| C1-C2 | 1.511 |
| C2-N3 | 1.471 |
| N3-C4 | 1.365 |
| C4=O5 | 1.203 |
| C4-C6 | 1.541 |
| C6-C7 | 1.502 |
| C7-F8 | 1.390 |
| C6-C2 | 1.557 |
| C1-H9 | 1.089 |
| C1-H10 | 1.088 |
| C1-H11 | 1.089 |
| C2-H12 | 1.090 |
| N3-H13 | 1.007 |
| C6-H14 | 1.088 |
| C7-H15 | 1.089 |
| C7-H16 | 1.089 |

| angle | value (degrees) |
| --- | --- |
| C1-C2-N3 | 115.1 |
| C1-C2-C6 | 118.9 |
| N3-C2-C6 | 86.9 |
| C2-N3-C4 | 96.0 |
| N3-C4-O5 | 133.3 |
| N3-C4-C6 | 91.4 |
| O5-C4-C6 | 135.3 |
| C4-C6-C7 | 114.2 |
| C4-C6-C2 | 85.8 |
| C7-C6-C2 | 119.0 |
| C6-C7-F8 | 109.7 |